Calculated conformers (gas phase, atoms numbered as in the SMILES, hydrogens last, from a machine-learned potential, ±0.4 kJ/mol)

**CC(=O)O[C@@H](CC1CC1)[N+](=O)[O-]**

conformer	shape	relative energy (kJ/mol)
1	C1-C2-O4-C5 175°; C2-O4-C5-C6 168°; O4-C5-C6-C7 60°; C5-C6-C7-C8 87°; O4-C5-N10-O11 173°	0.00
2	C1-C2-O4-C5 176°; C2-O4-C5-C6 168°; O4-C5-C6-C7 -70°; C5-C6-C7-C8 86°; O4-C5-N10-O11 169°	3.88
3	C1-C2-O4-C5 174°; C2-O4-C5-C6 168°; O4-C5-C6-C7 62°; C5-C6-C7-C8 -85°; O4-C5-N10-O11 -8°	4.26
4	C1-C2-O4-C5 178°; C2-O4-C5-C6 174°; O4-C5-C6-C7 176°; C5-C6-C7-C8 -88°; O4-C5-N10-O11 -35°	5.13
5	C1-C2-O4-C5 177°; C2-O4-C5-C6 174°; O4-C5-C6-C7 -173°; C5-C6-C7-C8 150°; O4-C5-N10-O11 -25°	5.37

**Cc1ccc(/C=C(/O)Cc2ccncc2)cc1**

conformer	shape	relative energy (kJ/mol)
1	C4-C5-C6-C7 126°; C6-C7-O8-H24 1°; C6-C7-C9-C10 -106°; C7-C9-C10-C11 -105°	0.00
2	C4-C5-C6-C7 -121°; C6-C7-O8-H24 -1°; C6-C7-C9-C10 104°; C7-C9-C10-C11 94°	0.11
3	C4-C5-C6-C7 120°; C6-C7-O8-H24 2°; C6-C7-C9-C10 -96°; C7-C9-C10-C11 90°	0.20
4	C4-C5-C6-C7 122°; C6-C7-O8-H24 2°; C6-C7-C9-C10 -97°; C7-C9-C10-C11 91°	0.21
5	C4-C5-C6-C7 59°; C6-C7-O8-H24 -3°; C6-C7-C9-C10 95°; C7-C9-C10-C11 -94°	0.33

**COc1ccc(N(C(=O)O)[N+](=O)[O-])cc1**

conformer	shape	relative energy (kJ/mol)
1	C1-O2-C3-C4 -179°; C5-C6-N7-C8 87°; C6-N7-C8-O9 1°; N7-C8-O10-H21 0°; C6-N7-N11-O12 -1°; hydrogen bond O10-H···O13 1.64 Å	0.00
2	C1-O2-C3-C4 -1°; C5-C6-N7-C8 -117°; C6-N7-C8-O9 -149°; N7-C8-O10-H21 -178°; C6-N7-N11-O12 -166°	16.04
3	C1-O2-C3-C4 0°; C5-C6-N7-C8 63°; C6-N7-C8-O9 -149°; N7-C8-O10-H21 -179°; C6-N7-N11-O12 13°	16.33
4	C1-O2-C3-C4 0°; C5-C6-N7-C8 67°; C6-N7-C8-O9 17°; N7-C8-O10-H21 179°; C6-N7-N11-O12 -158°	18.23

**CC(=O)O[C@@H](O)/C=C/C(=O)P(C)C**

conformer	shape	relative energy (kJ/mol)
1	C1-C2-O4-C5 180°; C2-O4-C5-O6 66°; O4-C5-O6-H18 -72°; O4-C5-C7-C8 -131°; C7-C8-C9-O10 163°; hydrogen bond O6-H···O3 2.17 Å	0.00
2	C1-C2-O4-C5 -180°; C2-O4-C5-O6 66°; O4-C5-O6-H18 -72°; O4-C5-C7-C8 -131°; C7-C8-C9-O10 13°; hydrogen bond O6-H···O3 2.15 Å	0.06
3	C1-C2-O4-C5 179°; C2-O4-C5-O6 67°; O4-C5-O6-H18 -71°; O4-C5-C7-C8 11°; C7-C8-C9-O10 -162°; hydrogen bond O6-H···O3 2.16 Å	1.18
4	C1-C2-O4-C5 178°; C2-O4-C5-O6 67°; O4-C5-O6-H18 -71°; O4-C5-C7-C8 114°; C7-C8-C9-O10 162°; hydrogen bond O6-H···O3 2.15 Å	1.42